**Geometry (computed, gas phase, Å, at the energy minimum)**

Nc1ccc(/C=C/OCc2ccco2)cc1, C13H13NO2

29
Nc1ccc(/C=C/OCc2ccco2)cc1
C 2.00 -3.27 -0.60
C -1.63 2.21 -0.60
H -0.64 1.47 2.54
C -2.40 3.89 0.95
H -2.80 3.91 -1.16
H 0.32 -2.45 0.37
H -3.19 5.69 0.44
H -0.03 0.36 -1.91
C -0.24 0.25 0.21
C -1.00 1.49 0.42
C 3.79 -4.25 -1.37
C 1.70 -4.59 -0.71
H 0.76 -5.05 -0.47
H 4.81 -4.23 -1.72
O 3.28 -3.05 -1.00
C -1.79 3.18 1.99
H 3.02 -6.27 -1.44
O 0.86 -1.31 -1.27
N -3.14 5.05 1.22
H -1.60 1.84 -1.62
H -1.86 3.55 3.00
H 1.81 -1.50 0.55
C -2.31 3.38 -0.34
C 2.88 -5.23 -1.22
C -1.11 2.00 1.72
H -2.87 5.53 2.06
C 0.17 -0.18 -0.99
H -0.00 -0.31 1.10
C 1.22 -2.10 -0.14

Rotational constants (GHz): 2.853, 0.149, 0.146

COC(=O)[C@H](N)Cl, C3H6ClNO2

13
COC(=O)[C@H](N)Cl
N -1.26 -1.55 1.25
H 0.10 -0.16 1.95
H -1.78 -1.67 2.10
H 1.92 0.09 -1.93
Cl -1.76 1.15 1.39
H -1.85 -1.71 0.44
C -0.05 -0.10 -0.21
C 1.58 1.00 -1.45
H 2.40 1.67 -1.26
C -0.64 -0.30 1.17
O 1.02 0.70 -0.17
H 0.83 1.48 -2.08
O -0.51 -0.60 -1.20

Rotational constants (GHz): 3.439, 1.502, 1.219